Enthalpies of isomers (computed, isolated molecules, 298.15 K)

**C13H12O3 (±1.1 kJ/mol)**

isomer: ΔH relative to the lowest isomer listed (kJ/mol)
C#CC[C@H]1COC(=O)[C@@H]1Oc1ccccc1: 0.0
C#CC[C@H]1COC(=O)[C@H]1Oc1ccccc1: 3.6

**C10H14Si (±0.9 kJ/mol)**

Cc1ccc(/C=C/C[SiH3])cc1: 0.0
Cc1ccc(/C=C\C[SiH3])cc1: 5.4

**C11H9NO3 (±3 kJ/mol)**

N#Cc1ccc([C@H]2C(=O)OC[C@H]2O)cc1: 0.0
N#Cc1ccc([C@H]2COC(=O)[C@@H]2O)cc1: 3.7
COC(=O)[C@H]1O[C@@H]1c1ccc(C#N)cc1: 114.4